## Geometry of CC(=O)N[C@]12CCC[C@]13OCC[C@]3(NN)CSC2, C12H21N3O2S (computed, gas phase, Å, at the energy minimum)

39
C12H21N3O2S
H -3.33 0.25 -0.07
N 1.56 -0.85 -0.60
H 2.48 1.28 0.77
C -1.32 0.93 -0.30
H -1.87 -1.24 -2.27
H -0.20 -2.53 1.80
O -0.92 -1.38 -0.46
H -0.84 2.36 1.04
H 4.11 -1.28 -2.46
S 1.07 2.25 -0.85
N -1.69 1.98 0.64
H 0.94 1.72 1.51
C -2.12 -1.14 -1.21
C 0.94 -0.19 0.54
H 1.55 -0.18 2.63
O 3.71 -0.51 0.02
C 1.40 1.26 0.63
C -0.07 -1.58 2.30
H -0.12 -1.75 3.38
C 3.32 -1.81 -1.94
H -1.09 0.32 2.42
H 0.93 -1.40 -1.17
H -2.86 -1.90 -0.96
H 3.74 -2.76 -1.59
H -0.16 0.60 -2.10
N -2.37 3.03 -0.07
C -0.62 -0.27 0.39
H 2.51 -2.02 -2.63
C 1.25 -0.92 1.88
H -2.13 -0.96 1.80
C -0.43 1.43 -1.45
C 2.90 -1.00 -0.75
H 2.07 -1.61 1.76
H -0.98 2.17 -2.04
C -1.11 -0.58 1.81
H -2.98 0.80 -1.71
C -2.58 0.26 -0.86
H -3.00 3.47 0.59
H -1.70 3.74 -0.37

Rotational constants (GHz): 0.581, 0.354, 0.309